Calculated conformers (isolated molecules, atoms numbered as in the SMILES, hydrogens last, ±0.1 kcal/mol):

C[S@@](=O)[C@H]1C[C@H]1c1ccc(F)cc1:

| conformer | shape | energy above the lowest (kcal/mol) |
| --- | --- | --- |
| 1 | C1-S2-C4-C5 90°; C5-C6-C7-C8 -46° | 0.00 |
| 2 | C1-S2-C4-C5 -134°; C5-C6-C7-C8 8° | 1.21 |

C[S@@](=O)[C@@H]1C[C@@H]1c1ccc(N)cc1:

| conformer | shape | energy above the lowest (kcal/mol) |
| --- | --- | --- |
| 1 | C1-S2-C4-C5 153°; C5-C6-C7-C8 1°; C9-C10-N11-H23 -27° | 0.00 |
| 2 | C1-S2-C4-C5 152°; C5-C6-C7-C8 -179°; C9-C10-N11-H23 -27° | 0.00 |
| 3 | C1-S2-C4-C5 26°; C5-C6-C7-C8 46°; C9-C10-N11-H23 157° | 2.84 |

C[S@@](=O)[C@@H]1C[C@H]1c1ccc(N)cc1:

| conformer | shape | energy above the lowest (kcal/mol) |
| --- | --- | --- |
| 1 | C1-S2-C4-C5 -78°; C5-C6-C7-C8 -149°; C9-C10-N11-H23 -26° | 0.00 |
| 2 | C1-S2-C4-C5 158°; C5-C6-C7-C8 -148°; C9-C10-N11-H23 27° | 1.00 |
| 3 | C1-S2-C4-C5 159°; C5-C6-C7-C8 126°; C9-C10-N11-H23 157° | 1.66 |